Relaxed molecules: computed positions (bohr); atoms in no particular order

atom x y z
C1 -1.145 -5.048 -1.711
O2 3.194 -4.258 0.580
H3 -3.171 -5.149 -1.365
S4 0.481 -4.586 1.232
C5 -0.452 5.119 -0.785
H6 0.245 0.126 -1.605
C7 0.288 0.654 0.401
C8 0.380 6.818 -2.057
H9 3.549 2.681 0.296
H10 3.938 -0.305 1.038
H11 1.093 8.331 -3.165
H12 -0.336 -1.165 3.963
N13 2.819 1.229 1.306
H14 -1.405 3.525 2.710
C15 -0.794 -1.493 1.982
H16 -3.315 2.559 0.149
H17 -2.842 -1.662 1.784
H18 -0.471 -6.839 -2.456
C19 -1.381 2.997 0.717
H20 -0.682 -3.529 -3.015

SMILES: C#CC[C@@H](N)C[S@@](C)=O

atom x y z
H1 -0.661 -6.757 8.064
C2 1.714 2.301 -1.952
C3 -0.361 -4.745 8.368
H4 1.369 -4.503 9.452
C5 1.623 3.548 -4.439
O6 3.280 5.023 -5.057
C7 -0.018 0.633 -1.145
H8 3.156 1.227 2.938
H9 -1.580 0.162 -2.387
H10 -0.638 0.941 -6.565
H11 1.469 3.872 -9.649
C12 1.611 -1.509 5.467
C13 -0.551 2.972 -6.214
C14 -1.884 -2.519 1.722
C15 -0.227 -3.350 5.900
H16 -2.330 3.489 -5.308
C17 1.711 -0.192 3.204
H18 2.983 -1.100 6.928
H19 -3.413 -5.259 4.274
H20 3.327 2.832 -0.813
H21 -1.926 -4.048 9.513
C22 -0.039 -0.680 1.284
C23 -1.973 -3.836 3.986
H24 -3.258 -2.921 0.259
C25 -0.264 4.383 -8.683
H26 -0.292 6.412 -8.405
Cl27 -2.826 3.619 -10.748

SMILES: Cc1ccc(/C=C/C(=O)CCCl)cc1